**Electron affinities of radicals, calculated (gas phase, 298.15 K, ±2 kJ/mol)**

radical: anion, electron affinity (kJ/mol)
- CN(C)[C](C(=O)O)C(=O)O: CN(C)[C-](C(=O)O)C(=O)O, 285.9
- COC(=O)[C](C(=O)O)C(=O)O: COC(=O)[C-](C(=O)O)C(=O)O, 388.4
- COC(=O)C(C([O])=O)C(=O)O: COC(=O)C(C(=O)[O-])C(=O)O, 470.9
- COC[C](C(=O)O)C(=O)O: COC[C-](C(=O)O)C(=O)O, 314.9
- COCC(C([O])=O)C(=O)O: COCC(C(=O)[O-])C(=O)O, 437.9
- COc1ccc([C](C(=O)O)C(=O)O)cc1: COc1ccc([C-](C(=O)O)C(=O)O)cc1, 286.9